Conformers (computed, isolated molecules, atoms numbered as in the SMILES, hydrogens last, ±0.004 eV)

C[C@H](C[N+](=O)[O-])[C@@H](F)S(=O)(=O)[C@H]1CCc2snnc21

conformer	shape	relative energy (eV)
1	C1-C2-C3-N4 60°; C2-C3-N4-O5 -131°; C1-C2-C7-F8 71°; C2-C7-S9-O10 61°; C7-S9-C12-C13 -177°	0.000
2	C1-C2-C3-N4 60°; C2-C3-N4-O5 -121°; C1-C2-C7-F8 177°; C2-C7-S9-O10 78°; C7-S9-C12-C13 -175°	0.041
3	C1-C2-C3-N4 66°; C2-C3-N4-O5 -132°; C1-C2-C7-F8 -65°; C2-C7-S9-O10 -75°; C7-S9-C12-C13 180°	0.050
4	C1-C2-C3-N4 175°; C2-C3-N4-O5 -9°; C1-C2-C7-F8 -48°; C2-C7-S9-O10 -62°; C7-S9-C12-C13 -174°	0.059

C[C@H](C[N+](=O)[O-])[C@@H](F)S(=O)(=O)[C@@H]1CCc2snnc21

conformer	shape	relative energy (eV)
1	C1-C2-C3-N4 71°; C2-C3-N4-O5 56°; C1-C2-C7-F8 75°; C2-C7-S9-O10 -61°; C7-S9-C12-C13 167°	0.000
2	C1-C2-C3-N4 -55°; C2-C3-N4-O5 -37°; C1-C2-C7-F8 155°; C2-C7-S9-O10 157°; C7-S9-C12-C13 174°	0.003
3	C1-C2-C3-N4 58°; C2-C3-N4-O5 49°; C1-C2-C7-F8 64°; C2-C7-S9-O10 -88°; C7-S9-C12-C13 157°	0.008
4	C1-C2-C3-N4 58°; C2-C3-N4-O5 -131°; C1-C2-C7-F8 152°; C2-C7-S9-O10 27°; C7-S9-C12-C13 169°	0.038
5	C1-C2-C3-N4 57°; C2-C3-N4-O5 -126°; C1-C2-C7-F8 71°; C2-C7-S9-O10 -67°; C7-S9-C12-C13 82°	0.053

CN(C)[C@H]1CCC[C@H](C(=O)O)O1

conformer	shape	relative energy (eV)
1	C1-N2-C4-C5 -62°; C7-C8-C9-O10 29°; C8-C9-O11-H27 4°; N2 on C4 equatorial; C9 on C8 axial; hydrogen bond O11-H···O12 2.01 Å	0.000
2	C1-N2-C4-C5 169°; C7-C8-C9-O10 -124°; C8-C9-O11-H27 178°; N2 on C4 equatorial; C9 on C8 axial	0.018
3	C1-N2-C4-C5 -62°; C7-C8-C9-O10 27°; C8-C9-O11-H27 -177°; N2 on C4 equatorial; C9 on C8 axial	0.034
4	C1-N2-C4-C5 75°; C7-C8-C9-O10 30°; C8-C9-O11-H27 5°; N2 on C4 equatorial; C9 on C8 axial; hydrogen bond O11-H···O12 1.99 Å	0.101
5	C1-N2-C4-C5 175°; C7-C8-C9-O10 22°; C8-C9-O11-H27 -177°; N2 on C4 equatorial; C9 on C8 axial	0.142

CC(=O)Nc1ccccc1C#N

conformer	shape	relative energy (eV)
1	C1-C2-N4-C5 -178°; C2-N4-C5-C6 -1°	0.000
2	C1-C2-N4-C5 0°; C2-N4-C5-C6 -41°	0.214
3	C1-C2-N4-C5 -175°; C2-N4-C5-C6 120°	0.228

COC[C@H]1N[C@@H]1O

conformer	shape	relative energy (eV)
1	C1-O2-C3-C4 -179°; O2-C3-C4-N5 -38°; N5-C6-O7-H16 -6°	0.000
2	C1-O2-C3-C4 -65°; O2-C3-C4-N5 88°; N5-C6-O7-H16 -10°	0.076
3	C1-O2-C3-C4 -176°; O2-C3-C4-N5 -163°; N5-C6-O7-H16 -9°	0.086
4	C1-O2-C3-C4 -179°; O2-C3-C4-N5 -156°; N5-C6-O7-H16 88°	0.091
5	C1-O2-C3-C4 68°; O2-C3-C4-N5 -167°; N5-C6-O7-H16 88°	0.095

CC[C@]12CC[C@H](N)[C@H]1CCCN2

conformer	shape	relative energy (eV)
1	C1-C2-C3-C4 168°; C5-C6-N7-H23 177°; C2 on C3 equatorial; C4 on C3 axial; C6 on C8 equatorial	0.000
2	C1-C2-C3-C4 -60°; C5-C6-N7-H23 177°; C2 on C3 equatorial; C4 on C3 axial; C6 on C8 equatorial	0.015
3	C1-C2-C3-C4 -64°; C5-C6-N7-H23 -65°; C2 on C3 equatorial; C4 on C3 axial; C6 on C8 equatorial	0.059
4	C1-C2-C3-C4 -71°; C5-C6-N7-H23 -178°	0.060
5	C1-C2-C3-C4 -64°; C5-C6-N7-H23 60°; C2 on C3 equatorial; C4 on C3 axial; C6 on C8 equatorial	0.070